Conformers (calculated, isolated molecules, atoms numbered as in the SMILES, hydrogens last, ±0.004 eV):

**C=C(C)/C=C/c1ccc(Cl)cc1**

{"conformer": "1", "shape": "C1-C2-C4-C5 179°; C4-C5-C6-C7 176°", "relative_energy_ev": 0.000}
{"conformer": "2", "shape": "C1-C2-C4-C5 -35°; C4-C5-C6-C7 -14°", "relative_energy_ev": 0.135}

**C=C(C)/C=C\c1ccc(Cl)cc1**

{"conformer": "1", "shape": "C1-C2-C4-C5 -180°; C4-C5-C6-C7 -91°", "relative_energy_ev": 0.000}
{"conformer": "2", "shape": "C1-C2-C4-C5 -47°; C4-C5-C6-C7 -40°", "relative_energy_ev": 0.008}